Conformers, calculated (isolated molecules, atoms numbered as in the SMILES, hydrogens last, from a machine-learned potential, ±0.4 kJ/mol)

C1C[C@@H]2CC[C@]23CCCN[C@H]3C1:

| conformer | shape | ΔE (kJ/mol) |
| --- | --- | --- |
| 1 | differs in other angles | 0.00 |
| 2 | differs in other angles | 9.16 |

C[Si](C)(C)[C@@H](N)Cc1ccc(F)cc1:

| conformer | shape | ΔE (kJ/mol) |
| --- | --- | --- |
| 1 | C1-Si2-C5-N6 173°; Si2-C5-N6-H25 -180°; Si2-C5-C7-C8 178°; C5-C7-C8-C9 -77° | 0.00 |
| 2 | C1-Si2-C5-N6 163°; Si2-C5-N6-H25 -179°; Si2-C5-C7-C8 62°; C5-C7-C8-C9 63° | 2.86 |
| 3 | C1-Si2-C5-N6 -175°; Si2-C5-N6-H25 51°; Si2-C5-C7-C8 -61°; C5-C7-C8-C9 105° | 7.24 |
| 4 | C1-Si2-C5-N6 45°; Si2-C5-N6-H25 60°; Si2-C5-C7-C8 59°; C5-C7-C8-C9 62° | 7.39 |
| 5 | C1-Si2-C5-N6 54°; Si2-C5-N6-H25 -69°; Si2-C5-C7-C8 163°; C5-C7-C8-C9 82° | 11.18 |

COC(=O)C1CCN(OC(C)=O)CC1:

| conformer | shape | ΔE (kJ/mol) |
| --- | --- | --- |
| 1 | C1-O2-C3-O4 -1°; O2-C3-C5-C6 168°; C7-N8-O9-C10 87°; N8-O9-C10-C11 178°; C3 on C5 equatorial; O9 on N8 equatorial | 0.00 |
| 2 | C1-O2-C3-O4 -1°; O2-C3-C5-C6 166°; C7-N8-O9-C10 120°; N8-O9-C10-C11 0°; C3 on C5 equatorial; O9 on N8 equatorial | 5.30 |
| 3 | C1-O2-C3-O4 -1°; O2-C3-C5-C6 151°; C7-N8-O9-C10 121°; N8-O9-C10-C11 0°; C3 on C5 equatorial; O9 on N8 equatorial | 5.59 |
| 4 | C1-O2-C3-O4 1°; O2-C3-C5-C6 -47°; C7-N8-O9-C10 123°; N8-O9-C10-C11 180°; C3 on C5 equatorial; O9 on N8 equatorial | 5.82 |
| 5 | C1-O2-C3-O4 0°; O2-C3-C5-C6 -169°; C7-N8-O9-C10 -120°; N8-O9-C10-C11 0°; C3 on C5 axial; O9 on N8 equatorial | 6.95 |

C=CC(=C)/C=C\[C@@H]1CO1:

| conformer | shape | ΔE (kJ/mol) |
| --- | --- | --- |
| 1 | C1-C2-C3-C4 -173°; C2-C3-C5-C6 -131°; C5-C6-C7-C8 -145° | 0.00 |
| 2 | C1-C2-C3-C4 174°; C2-C3-C5-C6 129°; C5-C6-C7-C8 -163° | 1.86 |
| 3 | C1-C2-C3-C4 -179°; C2-C3-C5-C6 -74°; C5-C6-C7-C8 -153° | 5.54 |

19
C=CC(=C)/C=C\[C@@H]1CO1 conformer 1, 0.00 kJ/mol
C 0.505 1.613 2.657
C -0.622 1.372 1.979
C -0.775 0.333 0.958
C -1.904 0.262 0.232
C 0.319 -0.640 0.785
C 0.879 -0.995 -0.378
C 0.560 -0.431 -1.700
C 0.580 -1.280 -2.895
O 1.664 -0.398 -2.620
H 0.551 2.399 3.396
H 1.405 1.040 2.482
H -1.498 1.981 2.168
H -2.056 -0.521 -0.497
H -2.700 0.980 0.376
H 0.701 -1.094 1.693
H 1.670 -1.736 -0.381
H -0.058 0.458 -1.721
H 0.809 -2.333 -2.785
H -0.030 -1.010 -3.748

19
C=CC(=C)/C=C\[C@@H]1CO1 conformer 2, 1.86 kJ/mol
C 0.830 -1.388 2.571
C 1.578 -1.109 1.497
C 1.046 -0.823 0.163
C 1.871 -0.444 -0.827
C -0.399 -1.020 -0.070
C -1.242 -0.129 -0.605
C -0.894 1.248 -0.991
C -1.945 2.245 -1.207
O -1.293 1.639 -2.320
H -0.249 -1.411 2.517
H 1.286 -1.591 3.528
H 2.657 -1.079 1.591
H 2.931 -0.327 -0.646
H 1.503 -0.260 -1.827
H -0.797 -1.983 0.230
H -2.275 -0.415 -0.767
H 0.090 1.600 -0.711
H -2.979 1.955 -1.070
H -1.720 3.293 -1.058

19
C=CC(=C)/C=C\[C@@H]1CO1 conformer 3, 5.54 kJ/mol
C 1.841 -1.531 -0.227
C 1.670 -0.813 0.889
C 0.380 -0.359 1.414
C 0.330 0.379 2.534
C -0.871 -0.764 0.720
C -1.291 -0.267 -0.447
C -0.577 0.767 -1.214
C -1.308 1.662 -2.114
O -0.559 0.570 -2.639
H 1.004 -1.829 -0.842
H 2.830 -1.827 -0.545
H 2.535 -0.528 1.477
H 1.237 0.653 3.056
H -0.610 0.719 2.943
H -1.474 -1.519 1.210
H -2.214 -0.627 -0.886
H 0.365 1.112 -0.807
H -0.904 2.643 -2.327
H -2.384 1.561 -2.195

C=C(C)[C@@H](Cl)CCS(C)(=O)=O:

| conformer | shape | ΔE (kJ/mol) |
| --- | --- | --- |
| 1 | C1-C2-C4-Cl5 117°; C2-C4-C6-C7 173°; C4-C6-C7-S8 -79°; C6-C7-S8-C9 180° | 0.00 |
| 2 | C1-C2-C4-Cl5 121°; C2-C4-C6-C7 58°; C4-C6-C7-S8 76°; C6-C7-S8-C9 178° | 0.33 |
| 3 | C1-C2-C4-Cl5 114°; C2-C4-C6-C7 175°; C4-C6-C7-S8 -174°; C6-C7-S8-C9 -177° | 0.84 |
| 4 | C1-C2-C4-Cl5 114°; C2-C4-C6-C7 172°; C4-C6-C7-S8 -178°; C6-C7-S8-C9 -70° | 1.78 |
| 5 | C1-C2-C4-Cl5 114°; C2-C4-C6-C7 60°; C4-C6-C7-S8 -167°; C6-C7-S8-C9 -65° | 1.79 |

CC(C)c1nccc(NC(N)=O)c1S(=O)(=O)Nc1ccccc1:

| conformer | shape | ΔE (kJ/mol) |
| --- | --- | --- |
| 1 | C1-C2-C4-N5 -77°; C7-C8-N9-C10 -17°; C8-N9-C10-N11 -176°; N9-C10-N11-H34 -26°; C8-C13-S14-O15 145°; hydrogen bond N9-H···O16 1.75 Å | 0.00 |
| 2 | C1-C2-C4-N5 37°; C7-C8-N9-C10 -23°; C8-N9-C10-N11 177°; N9-C10-N11-H34 -27°; C8-C13-S14-O15 169°; hydrogen bond N9-H···O16 1.81 Å | 3.07 |
| 3 | C1-C2-C4-N5 76°; C7-C8-N9-C10 12°; C8-N9-C10-N11 178°; N9-C10-N11-H34 168°; C8-C13-S14-O15 -142°; hydrogen bond N9-H···O16 1.75 Å | 6.51 |
| 4 | C1-C2-C4-N5 72°; C7-C8-N9-C10 129°; C8-N9-C10-N11 174°; N9-C10-N11-H34 -38°; C8-C13-S14-O15 -148°; hydrogen bond N17-H···O12 1.87 Å | 10.41 |
| 5 | C1-C2-C4-N5 85°; C7-C8-N9-C10 11°; C8-N9-C10-N11 -177°; N9-C10-N11-H34 169°; C8-C13-S14-O15 -31°; hydrogen bond N9-H···O15 1.80 Å | 10.42 |